## Calculated electron affinities of radicals (gas phase, 298.15 K, from a machine-learned potential, ±3 kJ/mol)

{"radical": "[CH2]C(=O)C=CC=NOC(F)(F)F", "anion": "[CH2-]C(=O)C=CC=NOC(F)(F)F", "electron_affinity_kj_per_mol": 262}
{"radical": "CC(C)C(C)Oc1ccn(C([O])N2CCCC(N(C)C)C2)n1", "anion": "CC(C)C(C)Oc1ccn(C([O-])N2CCCC(N(C)C)C2)n1", "electron_affinity_kj_per_mol": 304}